Bonds broken and formed (calculated, gas phase, 298.15 K, bond dissociation enthalpies in kJ/mol, ±2 kJ/mol)

C#CC=CCNC(C)=O + [H][H] -> CNC(C)=O + C#CC=C
Broken: C-C in C#CC=CCNC(C)=O 405.7, H-H in [H][H] 435.4
Formed: C-H in CNC(C)=O 391.9, C-H in C#CC=C 472.7
ΔH = 841.1 - 864.6 = -23.5 kJ/mol